Reaction energies (calculated, isolated molecules, 298.15 K, ±3 kJ/mol)

reaction	ΔH (kJ/mol)
CCC1CCC(C2CC2)C1 + chlorine, ClCl -> CC(Cl)C1CCC(C2CC2)C1 + hydrogen chloride, Cl	-136.8
CCC1CCC(C2CC2)C1 + hydrogen, [H][H] -> CCCC1CCC(CC)C1	-150.4
CCC1CCC(C2CC2)C1 + chlorine, ClCl -> CCC1CCC(C2CC2)C1Cl + hydrogen chloride, Cl	-136.2
CCC1CCC(C2CC2)C1 + hydrogen, [H][H] -> CCC1CCC(C(C)C)C1	-156.9
CCC1CCC(C2CC2)C1 + methane, C -> ethane, CC + CC1CCC(C2CC2)C1	11.4
NC1CCCC(N)O1 + chlorine, ClCl -> NC1CCCC(N)(Cl)O1 + hydrogen chloride, Cl	-150.9
NC1CCCC(N)O1 + chlorine, ClCl -> NC1CCC(Cl)C(N)O1 + hydrogen chloride, Cl	-128.9
CC(=O)OCSCCl + hydrogen peroxide, OO -> CC(=O)OCS(=O)CCl + water, O	-191.5
CC(=O)OCSCCl + water, O -> CC(=O)OCSCO + hydrogen chloride, Cl	5.3
CC(=O)OCSCCl + chlorine, ClCl -> O=C(CCl)OCSCCl + hydrogen chloride, Cl	-94.6
CC(=O)OCSCCl + chlorine, ClCl -> CC(=O)OCSC(Cl)Cl + hydrogen chloride, Cl	-102.6
CC(=O)OCSCCl + water, O -> acetic acid, CC(=O)O + OCSCCl	8.0
CC(=O)OCSCCl + methane, C -> ethane, CC + O=COCSCCl	43.4
C=C(C)C(O)C(O)CCCO -> C=C(C)C=C(O)CCCO + water, O	15.9
C=C(C)C(O)C(O)CCCO + chlorine, ClCl -> C=C(C)C(O)(Cl)C(O)CCCO + hydrogen chloride, Cl	-136.8
C=C(C)C(O)C(O)CCCO + hydrogen bromide, Br -> CC(C)(Br)C(O)C(O)CCCO	-72.0
C=C(C)C(O)C(O)CCCO + methane, C -> C=C(C)C(O)C(O)CCC + methanol, CO	28.2
C=C(C)C(O)C(O)CCCO + water, O -> CC(CO)C(O)C(O)CCCO	-25.9
C=C(C)C(O)C(O)CCCO + chlorine, ClCl -> C=C(C)C(O)C(O)(Cl)CCCO + hydrogen chloride, Cl	-136.1
C=C(C)C(O)C(O)CCCO + hydrogen bromide, Br -> CC(CBr)C(O)C(O)CCCO	-60.8
C=C(C)C(O)C(O)CCCO -> C=C(C)C(O)C=CCCO + water, O	51.7
NC(=O)COC(=O)C[N+](=O)[O-] + water, O -> ammonia, N + O=C(O)COC(=O)C[N+](=O)[O-]	15.0
NC(=O)COC(=O)C[N+](=O)[O-] + water, O -> NC(=O)CO + O=C(O)C[N+](=O)[O-]	13.7
NC(=O)COC(=O)C[N+](=O)[O-] + methane, C -> acetamide, CC(N)=O + COC(=O)C[N+](=O)[O-]	17.6
NC(=O)COC(=O)C[N+](=O)[O-] + chlorine, ClCl -> NC(=O)COC(=O)C(Cl)[N+](=O)[O-] + hydrogen chloride, Cl	-85.6
NC(=O)COC(=O)C[N+](=O)[O-] + methane, C -> CCOC(=O)C[N+](=O)[O-] + formamide, NC=O	28.6
NC(=O)COC(=O)C[N+](=O)[O-] + 3 hydrogen, [H][H] -> NCC(=O)OCC(N)=O + 2 water, O	-454.0
NC(=O)COC(=O)C[N+](=O)[O-] + chlorine, ClCl -> NC(=O)C(Cl)OC(=O)C[N+](=O)[O-] + hydrogen chloride, Cl	-100.5
fluorocyclohexane, FC1CCCCC1 + chlorine, ClCl -> FC1CCCC(Cl)C1 + hydrogen chloride, Cl	-132.6
fluorocyclohexane, FC1CCCCC1 + chlorine, ClCl -> FC1(Cl)CCCCC1 + hydrogen chloride, Cl	-140.3